Computed bond lengths and angles (isolated molecules, atoms numbered as in the SMILES, hydrogens last)

**CCO/C(=C\Oc1nncs1)c1cc[nH]c1**

{"bond": "C1-C2", "length_angstrom": 1.512}
{"bond": "C2-O3", "length_angstrom": 1.432}
{"bond": "O3-C4", "length_angstrom": 1.366}
{"bond": "C4=C5", "length_angstrom": 1.336}
{"bond": "C5-O6", "length_angstrom": 1.390}
{"bond": "O6-C7", "length_angstrom": 1.330}
{"bond": "C7:N8", "length_angstrom": 1.296}
{"bond": "N8:N9", "length_angstrom": 1.376}
{"bond": "N9:C10", "length_angstrom": 1.295}
{"bond": "C10:S11", "length_angstrom": 1.727}
{"bond": "C4-C12", "length_angstrom": 1.463}
{"bond": "C12:C13", "length_angstrom": 1.427}
{"bond": "C13:C14", "length_angstrom": 1.371}
{"bond": "C14:N15", "length_angstrom": 1.370}
{"bond": "N15:C16", "length_angstrom": 1.366}
{"bond": "S11:C7", "length_angstrom": 1.730}
{"bond": "C16:C12", "length_angstrom": 1.377}

{"angle": "C1-C2-O3", "value_degrees": 111.5}
{"angle": "C2-O3-C4", "value_degrees": 114.8}
{"angle": "O3-C4-C5", "value_degrees": 119.8}
{"angle": "O3-C4-C12", "value_degrees": 118.6}
{"angle": "C5-C4-C12", "value_degrees": 121.5}
{"angle": "C4-C5-O6", "value_degrees": 119.1}
{"angle": "C5-O6-C7", "value_degrees": 116.3}
{"angle": "O6-C7-N8", "value_degrees": 126.4}
{"angle": "O6-C7-S11", "value_degrees": 118.2}
{"angle": "N8-C7-S11", "value_degrees": 115.4}
{"angle": "C7-N8-N9", "value_degrees": 111.6}
{"angle": "N8-N9-C10", "value_degrees": 112.5}
{"angle": "N9-C10-S11", "value_degrees": 115.0}
{"angle": "C10-S11-C7", "value_degrees": 85.5}

**CCO/C(=C/c1ccc(F)c([Si](C)(C)C)c1[N+](=O)[O-])c1nnsn1**

{"bond": "C1-C2", "length_angstrom": 1.507}
{"bond": "C2-O3", "length_angstrom": 1.427}
{"bond": "O3-C4", "length_angstrom": 1.348}
{"bond": "C4=C5", "length_angstrom": 1.343}
{"bond": "C5-C6", "length_angstrom": 1.473}
{"bond": "C6:C7", "length_angstrom": 1.398}
{"bond": "C7:C8", "length_angstrom": 1.384}
{"bond": "C8:C9", "length_angstrom": 1.384}
{"bond": "C9-F10", "length_angstrom": 1.346}
{"bond": "C9:C11", "length_angstrom": 1.390}
{"bond": "C11-Si12", "length_angstrom": 1.911}
{"bond": "Si12-C13", "length_angstrom": 1.866}
{"bond": "Si12-C14", "length_angstrom": 1.867}
{"bond": "Si12-C15", "length_angstrom": 1.860}
{"bond": "C11:C16", "length_angstrom": 1.398}
{"bond": "C16-N17", "length_angstrom": 1.470}
{"bond": "N17=O18", "length_angstrom": 1.222}
{"bond": "N17-O19", "length_angstrom": 1.223}
{"bond": "C4-C20", "length_angstrom": 1.478}
{"bond": "C20:N21", "length_angstrom": 1.372}
{"bond": "N21:N22", "length_angstrom": 1.293}
{"bond": "N22:S23", "length_angstrom": 1.657}
{"bond": "S23:N24", "length_angstrom": 1.614}
{"bond": "C16:C6", "length_angstrom": 1.395}
{"bond": "N24:C20", "length_angstrom": 1.319}

{"angle": "C1-C2-O3", "value_degrees": 107.3}
{"angle": "C2-O3-C4", "value_degrees": 116.8}
{"angle": "O3-C4-C5", "value_degrees": 126.6}
{"angle": "O3-C4-C20", "value_degrees": 110.3}
{"angle": "C5-C4-C20", "value_degrees": 123.1}
{"angle": "C4-C5-C6", "value_degrees": 122.7}
{"angle": "C5-C6-C7", "value_degrees": 121.3}
{"angle": "C5-C6-C16", "value_degrees": 122.3}
{"angle": "C7-C6-C16", "value_degrees": 116.4}
{"angle": "C6-C7-C8", "value_degrees": 121.0}
{"angle": "C7-C8-C9", "value_degrees": 118.8}
{"angle": "C8-C9-F10", "value_degrees": 116.8}
{"angle": "C8-C9-C11", "value_degrees": 124.5}
{"angle": "F10-C9-C11", "value_degrees": 118.7}

**CCO/C(=C\c1ccccc1)c1ccon1**

{"bond": "C1-C2", "length_angstrom": 1.512}
{"bond": "C2-O3", "length_angstrom": 1.436}
{"bond": "O3-C4", "length_angstrom": 1.370}
{"bond": "C4=C5", "length_angstrom": 1.342}
{"bond": "C5-C6", "length_angstrom": 1.462}
{"bond": "C6:C7", "length_angstrom": 1.401}
{"bond": "C7:C8", "length_angstrom": 1.388}
{"bond": "C8:C9", "length_angstrom": 1.390}
{"bond": "C9:C10", "length_angstrom": 1.391}
{"bond": "C10:C11", "length_angstrom": 1.389}
{"bond": "C4-C12", "length_angstrom": 1.470}
{"bond": "C12:C13", "length_angstrom": 1.425}
{"bond": "C13:C14", "length_angstrom": 1.351}
{"bond": "C14:O15", "length_angstrom": 1.341}
{"bond": "O15:N16", "length_angstrom": 1.390}
{"bond": "C11:C6", "length_angstrom": 1.402}
{"bond": "N16:C12", "length_angstrom": 1.313}

{"angle": "C1-C2-O3", "value_degrees": 111.8}
{"angle": "C2-O3-C4", "value_degrees": 114.0}
{"angle": "O3-C4-C5", "value_degrees": 123.3}
{"angle": "O3-C4-C12", "value_degrees": 114.9}
{"angle": "C5-C4-C12", "value_degrees": 121.7}
{"angle": "C4-C5-C6", "value_degrees": 129.0}
{"angle": "C5-C6-C7", "value_degrees": 117.4}
{"angle": "C5-C6-C11", "value_degrees": 124.3}
{"angle": "C7-C6-C11", "value_degrees": 118.3}
{"angle": "C6-C7-C8", "value_degrees": 121.2}
{"angle": "C7-C8-C9", "value_degrees": 120.0}
{"angle": "C8-C9-C10", "value_degrees": 119.5}
{"angle": "C9-C10-C11", "value_degrees": 120.7}
{"angle": "C10-C11-C6", "value_degrees": 120.4}